Geometry of c1cc2c(ccc3c[nH]nc32)cn1, C10H7N3, calculated (isolated molecules, Å, at the energy minimum):

Rotational constants (GHz): 1.892, 0.684, 0.502

20
c1cc2c(ccc3c[nH]nc32)cn1
C 2.304 -2.097 0.164
C 1.033 -1.877 -0.321
C 0.424 -0.641 -0.077
C 1.137 0.327 0.656
C 0.569 1.621 0.946
C -0.675 1.966 0.526
C -1.428 1.008 -0.223
C -2.685 0.992 -0.805
N -2.807 -0.226 -1.376
N -1.741 -1.024 -1.227
C -0.891 -0.272 -0.519
C 2.428 -0.021 1.095
N 3.009 -1.186 0.868
H 2.801 -3.042 -0.008
H 0.510 -2.639 -0.880
H 1.167 2.320 1.514
H -1.089 2.939 0.749
H -3.472 1.723 -0.856
H -3.598 -0.575 -1.887
H 3.004 0.703 1.662